**Calculated electron affinities of radicals (isolated molecules, 298.15 K, machine-learned potential, ±0.5 kcal/mol)**

| radical | anion | electron affinity (kcal/mol) |
| --- | --- | --- |
| [CH2]C(=O)NCOC=COC(C)=O | [CH2-]C(=O)NCOC=COC(C)=O | 47.8 |
| [CH2]C(=O)OC=COCNC(C)=O | [CH2-]C(=O)OC=COCNC(C)=O | 59.0 |
| CC(=O)[N]COC=COC(C)=O | CC(=O)[N-]COC=COC(C)=O | 74.6 |